Distorted molecules: computed positions (Å) and forces (kJ/mol/Å, ±0.9); atoms in the order of the SMILES, hydrogens last

**CN(/C=C\O)C[Si](C)(C)C**

Energy above the relaxed shape: 13.7 kJ/mol

Positions:
C1 1.041 -2.223 -1.664
N2 0.832 -1.073 -0.787
C3 1.309 -1.352 0.530
C4 2.445 -0.775 0.930
O5 3.145 0.080 0.148
C6 -0.577 -0.668 -0.788
Si7 -1.007 0.870 0.229
C8 -2.678 1.429 -0.398
C9 0.268 2.200 -0.057
C10 -1.159 0.492 2.053
H11 2.096 -2.488 -1.672
H12 0.461 -3.096 -1.335
H13 0.732 -1.965 -2.676
H14 0.769 -2.040 1.172
H15 2.891 -0.943 1.898
H16 2.615 0.152 -0.663
H17 -1.226 -1.505 -0.473
H18 -0.834 -0.464 -1.741
H19 -2.639 1.702 -1.454
H20 -3.427 0.643 -0.284
H21 -3.029 2.300 0.157
H22 0.384 2.410 -1.121
H23 1.242 1.913 0.340
H24 -0.034 3.126 0.435
H25 -1.843 -0.342 2.226
H26 -1.556 1.359 2.584
H27 -0.197 0.237 2.494

Forces:
C1 -1.8 0.3 2.2
N2 4.8 -1.2 9.3
C3 5.9 1.5 -1.6
C4 -0.8 -2.0 -0.4
O5 0.8 0.1 1.9
C6 77.5 -67.0 305.7
Si7 2.5 -4.6 6.9
C8 -2.1 -1.0 -1.7
C9 0.4 0.9 1.9
C10 -2.6 1.2 2.1
H11 0.1 0.1 -0.7
H12 0.2 0.5 -0.5
H13 -0.2 0.1 -1.8
H14 -1.7 -0.3 0.2
H15 -0.3 0.6 -0.4
H16 -1.1 -0.2 -1.2
H17 1.9 -0.1 7.7
H18 -86.2 69.4 -325.3
H19 0.0 -0.2 -0.3
H20 0.8 0.6 -0.4
H21 0.0 0.8 0.6
H22 0.5 0.5 -1.1
H23 -1.4 -0.3 -0.4
H24 0.6 0.0 -1.0
H25 1.4 1.4 -0.7
H26 0.7 -1.2 -0.5
H27 0.0 0.0 -0.7

**CON[C@@H](O)C(=O)O**

Energy above the relaxed shape: 109.6 kJ/mol

Positions:
C1 -0.716 -1.101 -1.646
O2 -0.642 0.268 -1.157
N3 0.737 0.552 -0.746
C4 0.794 0.990 0.561
O5 -0.027 2.260 0.774
C6 0.147 -0.121 1.515
O7 -0.888 -0.116 2.155
O8 1.070 -1.179 1.677
H9 -0.488 -1.824 -0.819
H10 -1.799 -1.065 -1.969
H11 -0.199 -1.176 -2.511
H12 1.080 1.244 -1.429
H13 1.708 1.227 0.916
H14 -1.001 1.977 0.871
H15 0.605 -1.855 2.245

Forces:
C1 -321.4 145.0 283.1
O2 134.0 -14.0 62.2
N3 17.7 -79.4 -223.8
C4 -649.6 76.4 119.7
O5 -73.0 -211.5 19.2
C6 74.8 -105.1 126.3
O7 140.7 52.2 -158.2
O8 -171.9 48.6 8.1
H9 -19.8 52.4 -108.2
H10 95.5 -76.4 64.0
H11 216.3 -61.1 -231.6
H12 -31.7 -32.6 69.7
H13 302.8 58.1 65.4
H14 225.8 40.3 -25.3
H15 59.9 107.2 -70.6

**C=C[C@@H](CCO)OC(=O)CCC(=O)O**

Energy above the relaxed shape: 197.2 kJ/mol

Positions:
C1 2.435 0.986 -0.664
C2 1.356 1.804 -0.471
C3 0.031 1.391 -0.260
C4 -0.943 1.914 -1.314
C5 -2.421 1.662 -1.038
O6 -2.866 2.267 0.160
O7 -0.124 0.033 -0.216
C8 -0.957 -0.589 0.756
O9 -1.702 0.052 1.392
C10 -0.781 -2.089 0.761
C11 0.489 -2.713 0.382
C12 1.663 -2.121 1.256
O13 1.418 -1.478 2.232
O14 2.767 -2.517 0.895
H15 2.298 -0.214 -0.613
H16 3.447 1.313 -0.807
H17 1.584 2.874 -0.504
H18 -0.317 1.748 0.781
H19 -0.719 3.017 -1.384
H20 -0.646 1.539 -2.298
H21 -2.998 2.125 -1.964
H22 -2.581 0.646 -1.052
H23 -2.616 1.690 0.858
H24 -1.584 -2.469 -0.066
H25 -1.220 -2.415 1.688
H26 0.728 -2.416 -0.620
H27 0.547 -3.709 0.445
H28 3.437 -2.194 1.536

Forces:
C1 -188.4 -247.0 56.1
C2 498.7 -8.4 -94.3
C3 -428.1 104.6 221.4
C4 71.4 200.2 -12.5
C5 1.1 322.2 -182.4
O6 -40.4 70.2 -133.3
O7 -7.8 -405.5 81.0
C8 296.7 34.2 -262.0
O9 -150.5 58.9 159.1
C10 -376.0 -49.8 -177.4
C11 243.6 465.5 26.1
C12 -672.5 -13.9 50.2
O13 11.0 110.3 109.8
O14 601.2 -145.4 -129.6
H15 25.9 299.5 -21.4
H16 4.6 35.0 -5.4
H17 -45.2 -27.1 5.6
H18 39.9 9.2 -139.7
H19 -59.4 -78.2 8.2
H20 -9.7 -32.5 12.4
H21 85.4 -82.8 200.3
H22 -63.7 -231.5 7.4
H23 30.5 -73.4 88.9
H24 150.6 89.4 172.7
H25 14.2 -18.6 43.0
H26 15.4 -6.0 -70.6
H27 -17.3 -361.6 32.2
H28 -31.4 -17.7 -46.1